## Calculated enthalpies of homolysis (isolated molecules, 298.15 K, ±0.5 kcal/mol)

### O=[N+]([O-])c1cc(F)no1

bond	radicals formed	enthalpy of homolysis (kcal/mol)
C-F	O=[N+]([O-])c1c[c]no1 + [F]	127.1
C-H	O=[N+]([O-])c1[c]c(F)no1 + [H]	124.8
C-N	O=[N+][O-] + Fc1c[c]on1	68.8

### O=[N+]([O-])c1cc(F)on1

bond	radicals formed	enthalpy of homolysis (kcal/mol)
C-F	O=[N+]([O-])c1c[c]on1 + [F]	129.4
C-H	O=[N+]([O-])c1[c]c(F)on1 + [H]	125.4
C-N	O=[N+][O-] + Fc1c[c]no1	67.4

### O=[N+]([O-])c1cc(O)on1

bond	radicals formed	enthalpy of homolysis (kcal/mol)
C-O	O=[N+]([O-])c1c[c]on1 + [OH]	120.2
C-H	O=[N+]([O-])c1[c]c(O)on1 + [H]	125.1
O-H	[O]c1cc([N+](=O)[O-])no1 + [H]	80.9
C-N	O=[N+][O-] + Oc1c[c]no1	68.1

### O=[N+]([O-])c1cc(S)no1

bond	radicals formed	enthalpy of homolysis (kcal/mol)
C-S	O=[N+]([O-])c1c[c]no1 + [SH]	92.5
C-H	O=[N+]([O-])c1[c]c(S)no1 + [H]	123.6
S-H	O=[N+]([O-])c1cc([S])no1 + [H]	85.8
C-N	O=[N+][O-] + Sc1c[c]on1	69.1

### OCc1cc(Br)on1

bond	radicals formed	enthalpy of homolysis (kcal/mol)
C-O	[OH] + [CH2]c1cc(Br)on1	84.1
C-C	[CH2]O + Brc1c[c]no1	104.7
C-Br	OCc1c[c]on1 + [Br]	84.3
O-H	[O]Cc1cc(Br)on1 + [H]	106.3
C-H	O[CH]c1cc(Br)on1 + [H]	83.2
C-H	OCc1[c]c(Br)on1 + [H]	122.8

### OCc1cc(Cl)no1

bond	radicals formed	enthalpy of homolysis (kcal/mol)
C-O	[OH] + [CH2]c1cc(Cl)no1	79.4
C-C	[CH2]O + Clc1c[c]on1	106.3
C-Cl	OCc1c[c]no1 + [Cl]	97.5
O-H	[O]Cc1cc(Cl)no1 + [H]	105.7
C-H	O[CH]c1cc(Cl)no1 + [H]	83.3
C-H	OCc1[c]c(Cl)no1 + [H]	122.4